# Computed isomers (gas phase, 298.15 K)

## C5H5Br (±0.7 kJ/mol)

| isomer | ΔH relative to the lowest isomer listed (kJ/mol) |
| --- | --- |
| C#C/C(C)=C/Br | 0.0 |
| C#C/C(C)=C\Br | 0.7 |

## C11H14O2Si (±1 kJ/mol)

| isomer | ΔH relative to the lowest isomer listed (kJ/mol) |
| --- | --- |
| COc1ccc(CC(=O)/C=C\[SiH3])cc1 | 0.0 |
| COc1ccc(CC(=O)/C=C/[SiH3])cc1 | 4.5 |

## C12H15N7O4S (±4 kJ/mol)

| isomer | ΔH relative to the lowest isomer listed (kJ/mol) |
| --- | --- |
| COC(=O)c1ncnnc1S(=O)(=O)Nc1nnccc1NC(C)C | 0.0 |
| O=C(N[C@@]12CC[C@@H](NO)C[C@@H]1c1nnsc1NCO2)c1ncon1 | 67.6 |
| CCN(CC(=O)Nc1ccccn1)[C@@H](N)Oc1snnc1[N+](=O)[O-] | 140.2 |
| C=CCN[C@@H](NO)[C@@](c1ncc[nH]1)(c1cnsc1C(N)=O)[N+](=O)[O-] | 187.5 |

## C9H14N2OSi (±2 kJ/mol)

| isomer | ΔH relative to the lowest isomer listed (kJ/mol) |
| --- | --- |
| Nc1ccc(CN(C=O)C[SiH3])cc1 | 0.0 |
| CO/C(Cc1ccncc1)=N/C[SiH3] | 89.3 |